Calculated reaction energies (isolated molecules, 298.15 K, machine-learned potential, ±0.6 kcal/mol)

{"reaction": "CC(=N)OCS(C)(=O)=O + C (methane) ⇌ CC (ethane) + CS(=O)(=O)COC=N", "delta_h_kcal_per_mol": 9.5, "delta_g_kcal_per_mol": 8.9}
{"reaction": "CC(=N)OCS(C)(=O)=O + ClCl (chlorine) ⇌ CS(=O)(=O)COC(=N)CCl + Cl (hydrogen chloride)", "delta_h_kcal_per_mol": -25.3, "delta_g_kcal_per_mol": -24.5}
{"reaction": "CNC(=O)OCC(C)=O + CN (methylamine) ⇌ CN=C(C)COC(=O)NC + O (water)", "delta_h_kcal_per_mol": 0.2, "delta_g_kcal_per_mol": 0.6}
{"reaction": "CNC(=O)OCC(C)=O + [H][H] (hydrogen) ⇌ CNC(=O)OCC(C)O", "delta_h_kcal_per_mol": -16.8, "delta_g_kcal_per_mol": -7.4}
{"reaction": "C=CC1C(F)N1C=NO + O (water) ⇌ OCCC1C(F)N1C=NO", "delta_h_kcal_per_mol": -10.1, "delta_g_kcal_per_mol": 1.8}
{"reaction": "C=CC1C(F)N1C=NO + Cl (hydrogen chloride) ⇌ ON=CN1C(F)C1CCCl", "delta_h_kcal_per_mol": -12.1, "delta_g_kcal_per_mol": -1.4}
{"reaction": "C=NC(=O)CC(N)=O + ClCl (chlorine) ⇌ C=NC(=O)C(Cl)C(N)=O + Cl (hydrogen chloride)", "delta_h_kcal_per_mol": -23.5, "delta_g_kcal_per_mol": -23.1}
{"reaction": "C=NC(=O)CC(N)=O + [H][H] (hydrogen) ⇌ CNC(=O)CC(N)=O", "delta_h_kcal_per_mol": -39.0, "delta_g_kcal_per_mol": -30.8}
{"reaction": "C=CC(F)OC=N + ClCl (chlorine) ⇌ C=CC(F)(Cl)OC=N + Cl (hydrogen chloride)", "delta_h_kcal_per_mol": -27.6, "delta_g_kcal_per_mol": -27.0}
{"reaction": "C=CC(F)OC=N + O (water) ⇌ N=COC(F)CCO", "delta_h_kcal_per_mol": -10.2, "delta_g_kcal_per_mol": 1.4}
{"reaction": "O=Cc1cnccc1F + O[N+](=O)[O-] (nitric acid) ⇌ O=Cc1cnc([N+](=O)[O-])cc1F + O (water)", "delta_h_kcal_per_mol": -25.8, "delta_g_kcal_per_mol": -24.5}
{"reaction": "O=Cc1cnccc1F + ClCl (chlorine) ⇌ O=Cc1cncc(Cl)c1F + Cl (hydrogen chloride)", "delta_h_kcal_per_mol": -25.2, "delta_g_kcal_per_mol": -24.8}
{"reaction": "CC(=O)C(C)(N)O + NO (hydroxylamine) ⇌ CC(=NO)C(C)(N)O + O (water)", "delta_h_kcal_per_mol": -10.2, "delta_g_kcal_per_mol": -8.7}
{"reaction": "CC(=O)C(C)(N)O + O (water) ⇌ CC(N)(O)C(C)(O)O", "delta_h_kcal_per_mol": -7.9, "delta_g_kcal_per_mol": 4.7}
{"reaction": "CCC(=N)OCCCl + ClCl (chlorine) ⇌ CCC(=N)OCC(Cl)Cl + Cl (hydrogen chloride)", "delta_h_kcal_per_mol": -23.1, "delta_g_kcal_per_mol": -22.7}
{"reaction": "CCC(=N)OCCCl + [H][H] (hydrogen) ⇌ CCC(N)OCCCl", "delta_h_kcal_per_mol": -12.8, "delta_g_kcal_per_mol": -4.5}